Conformers (computed, isolated molecules, atoms numbered as in the SMILES, hydrogens last, ±0.004 eV)

**O=C(O)COCc1ccc([N+](=O)[O-])cc1**

conformer: shape | energy above the lowest (eV)
1: O1-C2-O3-H16 1°; O1-C2-C4-O5 -1°; C2-C4-O5-C6 77°; C4-O5-C6-C7 -160°; O5-C6-C7-C8 60° | 0.000
2: O1-C2-O3-H16 0°; O1-C2-C4-O5 -5°; C2-C4-O5-C6 73°; C4-O5-C6-C7 67°; O5-C6-C7-C8 46° | 0.001
3: O1-C2-O3-H16 180°; O1-C2-C4-O5 177°; C2-C4-O5-C6 174°; C4-O5-C6-C7 67°; O5-C6-C7-C8 -131°; hydrogen bond O3-H···O5 1.93 Å | 0.052
4: O1-C2-O3-H16 0°; O1-C2-C4-O5 170°; C2-C4-O5-C6 -77°; C4-O5-C6-C7 169°; O5-C6-C7-C8 135° | 0.057

**O=CCOCC(F)(F)F**

1: O1-C2-C3-O4 6°; C2-C3-O4-C5 -71°; C3-O4-C5-C6 -94°; O4-C5-C6-F7 -179° | 0.000
2: O1-C2-C3-O4 176°; C2-C3-O4-C5 166°; C3-O4-C5-C6 83°; O4-C5-C6-F7 56° | 0.027
3: O1-C2-C3-O4 180°; C2-C3-O4-C5 -179°; C3-O4-C5-C6 -179°; O4-C5-C6-F7 -60° | 0.030
4: O1-C2-C3-O4 -5°; C2-C3-O4-C5 71°; C3-O4-C5-C6 171°; O4-C5-C6-F7 -61° | 0.030
5: O1-C2-C3-O4 158°; C2-C3-O4-C5 -75°; C3-O4-C5-C6 178°; O4-C5-C6-F7 179° | 0.058

14
O=CCOCC(F)(F)F conformer 1, 0.000 eV
O 2.1708 0.1932 -1.3961
C 2.0931 -0.6032 -0.4965
C 0.7951 -1.1379 0.0585
O -0.3395 -0.7206 -0.6503
C -0.6704 0.6347 -0.4926
C -1.6823 0.8212 0.6173
F -1.9949 2.1160 0.7343
F -2.8075 0.1474 0.3935
F -1.2030 0.4136 1.8022
H 2.9972 -0.9976 0.0029
H 0.8254 -2.2268 -0.0033
H 0.7476 -0.8806 1.1232
H -1.1262 0.9800 -1.4173
H 0.1944 1.2605 -0.2758

14
O=CCOCC(F)(F)F conformer 2, 0.027 eV
O 1.2851 0.7653 3.2173
C 1.4304 0.4796 2.0570
C 0.2728 0.0967 1.1670
O 0.7850 -0.0931 -0.1379
C -0.0792 -0.7398 -1.0249
C -1.0908 0.1986 -1.6531
F -0.5044 1.2184 -2.2735
F -1.9345 0.7105 -0.7482
F -1.8212 -0.4688 -2.5524
H 2.4196 0.4727 1.5695
H -0.1725 -0.8268 1.5522
H -0.4821 0.8832 1.2074
H -0.6319 -1.5523 -0.5458
H 0.5236 -1.1443 -1.8348

14
O=CCOCC(F)(F)F conformer 3, 0.030 eV
O 1.6955 -0.0446 3.2632
C 1.0535 0.3721 2.3342
C 0.7619 -0.4664 1.1135
O -0.0038 0.3140 0.2261
C -0.3461 -0.3919 -0.9303
C -1.1348 0.5285 -1.8297
F -2.2479 0.9652 -1.2451
F -0.4245 1.5918 -2.2004
F -1.4862 -0.1357 -2.9370
H 0.6355 1.3919 2.3125
H 0.2223 -1.3675 1.4246
H 1.7098 -0.7753 0.6603
H 0.5377 -0.7217 -1.4842
H -0.9729 -1.2603 -0.7076

14
O=CCOCC(F)(F)F conformer 4, 0.030 eV
O 2.3820 -0.1769 0.5755
C 1.7393 0.3926 1.4189
C 0.3355 0.9123 1.2179
O -0.1596 0.7758 -0.0803
C -0.4428 -0.5533 -0.4340
C -1.1704 -0.5280 -1.7555
F -2.3188 0.1458 -1.6828
F -0.4381 0.0218 -2.7203
F -1.4585 -1.7831 -2.1229
H 2.1483 0.5722 2.4307
H -0.3118 0.4190 1.9577
H 0.3357 1.9777 1.4537
H -1.1041 -1.0291 0.2966
H 0.4633 -1.1466 -0.5553

**O=CCOCCC(=O)O**

1: O1-C2-C3-O4 167°; C2-C3-O4-C5 -74°; C3-O4-C5-C6 166°; O4-C5-C6-C7 -70°; C5-C6-C7-O8 -22° | 0.000
2: O1-C2-C3-O4 3°; C2-C3-O4-C5 -71°; C3-O4-C5-C6 -163°; O4-C5-C6-C7 70°; C5-C6-C7-O8 26° | 0.009
3: O1-C2-C3-O4 171°; C2-C3-O4-C5 178°; C3-O4-C5-C6 -172°; O4-C5-C6-C7 70°; C5-C6-C7-O8 27° | 0.011
4: O1-C2-C3-O4 -178°; C2-C3-O4-C5 -179°; C3-O4-C5-C6 -179°; O4-C5-C6-C7 -179°; C5-C6-C7-O8 2° | 0.022
5: O1-C2-C3-O4 2°; C2-C3-O4-C5 -75°; C3-O4-C5-C6 176°; O4-C5-C6-C7 177°; C5-C6-C7-O8 -6° | 0.034

17
O=CCOCCC(=O)O conformer 1, 0.000 eV
O 2.3231 0.9098 2.6196
C 1.6305 0.8886 1.6324
C 2.0677 0.2248 0.3410
O 0.9961 0.0627 -0.5552
C 0.1290 -0.9840 -0.1601
C -1.1396 -0.8446 -0.9615
C -1.9213 0.3720 -0.5433
O -1.8271 0.9328 0.5166
O -2.7880 0.7586 -1.4980
H 0.6384 1.3719 1.5972
H 2.7949 0.8780 -0.1416
H 2.5625 -0.7237 0.5715
H -0.0992 -0.9147 0.9077
H 0.6028 -1.9517 -0.3510
H -0.9206 -0.7847 -2.0257
H -1.7831 -1.7131 -0.8096
H -3.2663 1.5172 -1.1399

17
O=CCOCCC(=O)O conformer 2, 0.009 eV
O -0.4990 3.0954 -0.6609
C -0.3828 2.4155 -1.6481
C -0.4298 0.9073 -1.6680
O -0.6902 0.3065 -0.4394
C 0.3917 0.3955 0.4770
C 0.1364 -0.6275 1.5540
C 0.2930 -2.0305 1.0331
O 0.9795 -2.3580 0.1013
O -0.4092 -2.9174 1.7652
H -0.2241 2.8736 -2.6434
H 0.5159 0.5526 -2.1036
H -1.2246 0.6128 -2.3572
H 0.4455 1.3985 0.8995
H 1.3297 0.1677 -0.0379
H 0.8525 -0.5025 2.3685
H -0.8593 -0.5037 1.9744
H -0.2250 -3.7859 1.3855

17
O=CCOCCC(=O)O conformer 3, 0.011 eV
O -0.1601 -1.5350 3.8310
C -0.3497 -0.8973 2.8270
C 0.2340 -1.2817 1.4907
O -0.3454 -0.4592 0.5112
C 0.1799 -0.7084 -0.7767
C -0.3656 0.3538 -1.6973
C 0.2266 1.7032 -1.3867
O 1.3049 1.8927 -0.8904
O -0.5882 2.7052 -1.7689
H -0.9600 0.0216 2.8206
H 1.3211 -1.1435 1.5326
H 0.0340 -2.3425 1.3059
H 1.2722 -0.6581 -0.7517
H -0.1196 -1.7039 -1.1193
H -1.4498 0.4061 -1.6280
H -0.1124 0.1207 -2.7331
H -0.1220 3.5262 -1.5667

17
O=CCOCCC(=O)O conformer 4, 0.022 eV
O -3.7457 2.4096 -0.3982
C -2.5718 2.1670 -0.2829
C -2.0266 0.7615 -0.2323
O -0.6365 0.8423 -0.0492
C -0.0306 -0.4337 -0.0187
C 1.4483 -0.2200 0.1999
C 2.1983 -1.5186 0.2228
O 1.7171 -2.6078 0.0480
O 3.5103 -1.3319 0.4646
H -1.8114 2.9628 -0.2079
H -2.2819 0.2508 -1.1681
H -2.5130 0.2216 0.5876
H -0.4549 -1.0398 0.7875
H -0.2093 -0.9648 -0.9582
H 1.6280 0.3037 1.1386
H 1.8650 0.4060 -0.5895
H 3.9145 -2.2087 0.4559